# Calculated isomers (isolated molecules, 298.15 K)

## C10H20OS (±0.01 eV)

isomer,ΔH relative to the lowest isomer listed (eV)
CS[C@@H]1CC[C@](C)(CCO)[C@H]1C,0.000
CS[C@@H]1CC[C@@](C)(CCO)[C@H]1C,0.022
CS[C@@H]1CC[C@@](C)(CCO)[C@@H]1C,0.088
CS[C@@H]1CC[C@](C)(CCO)[C@@H]1C,0.107

## C4H5NO2 (±0.014 eV)

isomer,ΔH relative to the lowest isomer listed (eV)
C[C@@H](C#N)C(=O)O,0.000
CC(=O)CN=C=O,0.292
Oc1ccc(O)[nH]1,0.846
OCc1ncco1,0.910
CC(=O)/N=C/C=O,1.076
C=NC(=O)CC=O,1.241
CC#CNC(=O)O,1.272
O=C=NC[C@@H]1CO1,1.576
O=C[C@@H]1N[C@H]1C=O,1.961
COc1ccon1,2.220
ONc1ccco1,2.657
CC(=O)CC#[N+][O-],2.924

## C15H28N2O4S (±0.04 eV)

isomer,ΔH relative to the lowest isomer listed (eV)
COC(=O)[C@@H]1C[C@@H]2CCCCC[C@@H]2C[C@H](N)[C@@]1(N)S(C)(=O)=O,0.000
CC[C@@H]1CN[C@@H](O[C@@H]2CC[C@H]3CCC[C@H]3[C@H]2O)[C@@H]1S(N)(=O)=O,0.131
CN[C@@]1(C(=O)OC)CC[C@H](C[C@@H]2CCCC[C@@H]2S(C)(=O)=O)N1,0.197
CN(C)C1(NC(=O)CO[C@@H]2CC[C@H](S(C)(=O)=O)C2)CCCC1,0.619

## C7H8F6O (±0.03 eV)

isomer,ΔH relative to the lowest isomer listed (eV)
FC(F)(F)O[C@@H]1CC[C@@H](C(F)(F)F)C1,0.000
FC(F)(F)[C@@H]1CCC[C@H](C(F)(F)F)O1,0.376

## C5H8FNO (±0.008 eV)

isomer,ΔH relative to the lowest isomer listed (eV)
CC(=O)NC/C=C\F,0.000
CC(=O)NC/C=C/F,0.025

## C9H10 (±0.018 eV)

isomer,ΔH relative to the lowest isomer listed (eV)
C[C@@H]1C=CC2=CC=C[C@@H]21,0.000
C#CCCC#CCC=C,2.525

## C14H17NO3 (±0.012 eV)

isomer,ΔH relative to the lowest isomer listed (eV)
C=C(CO/C=C\NC(C)=O)c1ccc(OC)cc1,0.000
C=C(CO/C=C/NC(C)=O)c1ccc(OC)cc1,0.291

## C8H8O2 (±0.02 eV)

isomer,ΔH relative to the lowest isomer listed (eV)
C#C/C(=C\C=C)C(=O)OC,0.000
C#C/C(=C\C=C)C(=O)CO,0.304
C#CC(=O)/C(=C/C=C)OC,1.043